Bond strengths, calculated (gas phase, 298.15 K, some bonds left out, machine-learned potential, ±2 kJ/mol)

**COOC=CCC(F)(F)F**

bond	radicals formed	bond dissociation enthalpy (kJ/mol)
C-O	methyl radical, [CH3] + [O]OC=CCC(F)(F)F	291.1
O-O	methoxy radical, C[O] + [O]C=CCC(F)(F)F	61.7
C-O	CO[O] + [CH]=CCC(F)(F)F	344.2
C-C	[CH]=COOC + [CH2]C(F)(F)F	444.7
C-C	[CH2]C=COOC + F[C](F)F	359.8
C-F	COOC=CC[C](F)F + fluorine atom, [F]	535.7
C-H	COOC=[C]CC(F)(F)F + hydrogen atom, [H]	472.3
C-H	COOC=C[CH]C(F)(F)F + hydrogen atom, [H]	363.5

**COP(=O)(C=CCC=O)OC**

bond	radicals formed	bond dissociation enthalpy (kJ/mol)
C-O	methyl radical, [CH3] + COP([O])(=O)C=CCC=O	380.4
O-P	methoxy radical, C[O] + CO[P](=O)C=CCC=O	461.6
C-P	CO[P](=O)OC + [CH]=CCC=O	432.0
C-C	[CH]=CP(=O)(OC)OC + [CH2]C=O	394.6
C-C	[CH2]C=CP(=O)(OC)OC + formyl radical, [CH]=O	287.8
C-H	[CH2]OP(=O)(C=CCC=O)OC + hydrogen atom, [H]	418.2
C-H	COP(=O)([C]=CCC=O)OC + hydrogen atom, [H]	452.6
C-H	COP(=O)(C=[C]CC=O)OC + hydrogen atom, [H]	444.6
C-H	COP(=O)(C=C[CH]C=O)OC + hydrogen atom, [H]	346.0
C-H	COP(=O)(C=CC[C]=O)OC + hydrogen atom, [H]	376.6